Acidities, computed (isolated molecules, 298.15 K, ±0.5 kcal/mol)

**CCC=CC(=O)CSC**

| ion formed | atom | deprotonation enthalpy (kcal/mol) |
| --- | --- | --- |
| CCC=CC(=O)[CH-]SC | C | 353.8 |

**CCCC(=O)C=CCN**

| ion formed | atom | deprotonation enthalpy (kcal/mol) |
| --- | --- | --- |
| CC[CH-]C(=O)C=CCN | C | 358.2 |